Calculated conformers (isolated molecules, atoms numbered as in the SMILES, hydrogens last, ±0.4 kJ/mol)

c1ccc(Oc2ncccc2-c2cccs2)cc1:

conformer: shape | energy above the lowest (kJ/mol)
1: C3-C4-O5-C6 109°; C4-O5-C6-N7 -8°; C10-C11-C12-C13 -159° | 0.00
2: C3-C4-O5-C6 -69°; C4-O5-C6-N7 -13°; C10-C11-C12-C13 -157° | 0.16
3: C3-C4-O5-C6 -120°; C4-O5-C6-N7 10°; C10-C11-C12-C13 -5° | 1.25

c1ccc(Oc2ncccc2C2CC2)cc1:

1: C3-C4-O5-C6 113°; C4-O5-C6-N7 -4°; C10-C11-C12-C13 -23° | 0.00
2: C3-C4-O5-C6 117°; C4-O5-C6-N7 -8°; C10-C11-C12-C13 93° | 0.08
3: C3-C4-O5-C6 -79°; C4-O5-C6-N7 -6°; C10-C11-C12-C13 93° | 0.09
4: C3-C4-O5-C6 59°; C4-O5-C6-N7 15°; C10-C11-C12-C13 -143° | 1.73